Calculated positions (Å), relaxed positions (Å), forces (eV/Å, ±0.009) and work on the way back, half of force times distance (eV), distorted molecules. Atoms in the order of the SMILES, hydrogens last

C[Si](C)(C)[C@@H]1C[C@@H]1c1ccc(F)cc1:

31
positions, relaxed positions, forces, work
C -0.88 0.65 -1.54 -0.89 0.68 -1.52 -1.27 1.30 0.37 0.03
Si -1.74 -0.22 -0.10 -1.74 -0.22 -0.13 0.13 -1.07 -1.52 0.02
C -1.68 -2.11 -0.47 -1.70 -2.06 -0.46 -0.90 1.38 0.91 0.05
C -3.51 0.33 -0.02 -3.52 0.33 -0.02 -0.20 0.38 0.24 0.00
C -0.96 0.10 1.50 -0.97 0.13 1.53 0.58 0.69 0.79 0.02
C -0.35 1.47 1.84 -0.38 1.50 1.85 -0.73 0.67 1.11 0.03
C 0.53 0.29 1.79 0.51 0.30 1.82 -0.91 -0.49 2.55 0.04
C 1.52 0.16 0.77 1.53 0.13 0.74 1.37 -1.67 -1.67 0.06
C 1.89 -1.13 0.32 1.86 -1.15 0.30 -1.04 -0.47 0.41 0.02
C 2.80 -1.33 -0.72 2.79 -1.35 -0.71 -1.74 -2.74 1.89 0.05
C 3.38 -0.28 -1.26 3.41 -0.24 -1.27 1.74 4.46 -1.39 0.12
F 4.29 -0.44 -2.23 4.31 -0.43 -2.25 0.28 -0.29 -0.33 0.00
C 3.13 1.04 -0.86 3.13 1.04 -0.84 -1.64 -1.14 1.44 0.01
C 2.15 1.23 0.16 2.19 1.22 0.17 1.75 -0.69 -1.24 0.03
H -0.81 1.75 -1.37 -0.82 1.76 -1.33 -0.07 -0.67 -0.03 0.00
H -1.48 0.53 -2.44 -1.48 0.56 -2.44 0.10 -0.10 0.08 0.00
H 0.11 0.32 -1.73 0.11 0.30 -1.71 1.00 -0.51 -0.18 0.00
H -2.13 -2.61 0.40 -2.13 -2.62 0.37 0.04 -0.10 -0.35 0.01
H -2.26 -2.31 -1.36 -2.26 -2.31 -1.36 -0.04 -0.25 -0.12 0.00
H -0.67 -2.42 -0.57 -0.68 -2.42 -0.61 0.77 -0.37 -0.22 0.00
H -4.06 0.15 -0.95 -4.05 0.13 -0.95 0.06 -0.03 -0.18 0.00
H -3.57 1.40 0.20 -3.58 1.41 0.17 0.01 -0.11 -0.07 0.00
H -4.07 -0.18 0.77 -4.05 -0.18 0.78 0.08 -0.10 0.09 0.00
H -1.51 -0.36 2.31 -1.51 -0.31 2.36 0.05 0.01 0.20 0.01
H -0.27 2.20 1.06 -0.30 2.20 1.04 -0.02 -0.06 -0.28 0.00
H -0.59 1.93 2.82 -0.61 1.94 2.81 0.17 -0.54 -0.71 0.00
H 0.83 -0.12 2.81 0.83 -0.07 2.78 -0.28 0.45 -1.25 0.03
H 1.35 -2.02 0.73 1.36 -2.01 0.74 0.60 0.87 -0.23 0.01
H 3.05 -2.31 -1.05 3.05 -2.34 -1.07 0.03 -0.34 -0.12 0.01
H 3.65 1.87 -1.27 3.64 1.88 -1.30 0.37 0.41 -0.45 0.01
H 1.96 2.21 0.51 1.96 2.22 0.51 -0.28 1.12 0.25 0.01

Sum of the work: 0.55 eV. Energy above the relaxed shape: 0.53 eV

[SiH3]CCl:

8
positions, relaxed positions, forces, work
Si 0.02 -0.46 0.81 -0.03 -0.48 0.81 -0.83 0.21 -1.12 0.02
C 0.07 0.76 -0.77 0.04 0.63 -0.71 7.69 -7.47 1.70 0.42
Cl -0.12 -0.26 -2.19 -0.02 -0.39 -2.18 0.52 -0.58 -0.96 0.06
H 0.03 0.46 1.94 0.03 0.37 2.02 0.02 0.17 0.50 0.01
H 1.22 -1.37 0.94 1.11 -1.40 0.79 -0.64 0.27 -0.26 0.05
H -1.39 -1.17 0.79 -1.30 -1.23 0.80 1.60 0.54 -0.06 0.06
H -0.74 1.14 -0.77 -0.80 1.32 -0.76 -9.57 5.75 0.49 0.81
H 0.92 1.36 -0.80 0.97 1.20 -0.76 1.20 1.12 -0.30 -0.07

Sum of the work: 1.36 eV. Energy above the relaxed shape: 1.35 eV